# Bond lengths and angles, calculated (isolated molecules, atoms numbered as in the SMILES, hydrogens last)

## O=C(Nc1ccccn1)N[C@@H]1CSCN1

bond: length (Å)
O1=C2: 1.223
C2-N3: 1.397
N3-C4: 1.384
C4:C5: 1.405
C5:C6: 1.378
C6:C7: 1.396
C7:C8: 1.380
C8:N9: 1.341
C2-N10: 1.347
N10-C11: 1.458
C11-C12: 1.518
C12-S13: 1.822
S13-C14: 1.828
C14-N15: 1.454
N9:C4: 1.330
N15-C11: 1.447
N3-H16: 1.006
C5-H17: 1.081
C6-H18: 1.080
C7-H19: 1.079
C8-H20: 1.082
N10-H21: 1.015
C11-H22: 1.088
C12-H23: 1.086
C12-H24: 1.087
C14-H25: 1.087
C14-H26: 1.094
N15-H27: 1.014

angle: value (degrees)
O1-C2-N3: 118.8
O1-C2-N10: 124.2
N3-C2-N10: 117.0
C2-N3-C4: 131.5
N3-C4-C5: 118.3
N3-C4-N9: 119.1
C5-C4-N9: 122.6
C4-C5-C6: 118.5
C5-C6-C7: 119.4
C6-C7-C8: 117.8
C7-C8-N9: 123.8
C8-N9-C4: 118.0
C2-N10-C11: 119.0
N10-C11-C12: 108.7

## C#Cc1ccncc1CN

bond: length (Å)
C1#C2: 1.207
C2-C3: 1.431
C3:C4: 1.394
C4:C5: 1.388
C5:N6: 1.334
N6:C7: 1.335
C7:C8: 1.392
C8-C9: 1.507
C9-N10: 1.461
C8:C3: 1.402
C1-H11: 1.062
C4-H12: 1.080
C5-H13: 1.082
C7-H14: 1.084
C9-H15: 1.090
C9-H16: 1.090
N10-H17: 1.012
N10-H18: 1.012

angle: value (degrees)
C1-C2-C3: 179.4
C2-C3-C4: 120.6
C2-C3-C8: 120.8
C4-C3-C8: 118.7
C3-C4-C5: 118.8
C4-C5-N6: 123.6
C5-N6-C7: 116.9
N6-C7-C8: 125.0
C7-C8-C9: 121.1
C7-C8-C3: 117.1
C9-C8-C3: 121.8
C8-C9-N10: 115.2